Bond lengths and angles, calculated (isolated molecules, atoms numbered as in the SMILES, hydrogens last):

COc1cnncc1C(N)=O

bond: length (Å)
C1-O2: 1.425
O2-C3: 1.352
C3:C4: 1.401
C4:N5: 1.328
N5:N6: 1.330
N6:C7: 1.329
C7:C8: 1.396
C8-C9: 1.505
C9-N10: 1.351
C9=O11: 1.217
C8:C3: 1.389
C1-H12: 1.089
C1-H13: 1.089
C1-H14: 1.084
C4-H15: 1.079
C7-H16: 1.080
N10-H17: 1.003
N10-H18: 1.002

angle: value (degrees)
C1-O2-C3: 117.7
O2-C3-C4: 123.1
O2-C3-C8: 120.0
C4-C3-C8: 116.9
C3-C4-N5: 123.8
C4-N5-N6: 120.0
N5-N6-C7: 118.4
N6-C7-C8: 125.4
C7-C8-C9: 116.4
C7-C8-C3: 115.6
C9-C8-C3: 128.0
C8-C9-N10: 117.0
C8-C9-O11: 120.2
N10-C9-O11: 122.8

C[C@H]1C[C@H](CO)CO[C@H](C(=O)c2cncc3cnccc23)C1

bond: length (Å)
C1-C2: 1.524
C2-C3: 1.532
C3-C4: 1.532
C4-C5: 1.528
C5-O6: 1.416
C4-C7: 1.523
C7-O8: 1.429
O8-C9: 1.422
C9-C10: 1.536
C10=O11: 1.213
C10-C12: 1.489
C12:C13: 1.378
C13:N14: 1.357
N14:C15: 1.312
C15:C16: 1.414
C16:C17: 1.416
C17:N18: 1.311
N18:C19: 1.361
C19:C20: 1.372
C20:C21: 1.414
C9-C22: 1.520
C22-C2: 1.531
C21:C12: 1.427
C21:C16: 1.411
C1-H23: 1.090
C1-H24: 1.090
C1-H25: 1.092
C2-H26: 1.091
C3-H27: 1.096
C3-H28: 1.093
C4-H29: 1.097
C5-H30: 1.097
C5-H31: 1.090
O6-H32: 0.962
C7-H33: 1.093
C7-H34: 1.091
C9-H35: 1.100
C13-H36: 1.080
C15-H37: 1.085
C17-H38: 1.085
C19-H39: 1.081
C20-H40: 1.077
C22-H41: 1.090
C22-H42: 1.093

angle: value (degrees)
C1-C2-C3: 109.2
C1-C2-C22: 109.5
C3-C2-C22: 111.4
C2-C3-C4: 118.1
C3-C4-C5: 113.3
C3-C4-C7: 114.2
C5-C4-C7: 111.0
C4-C5-O6: 114.7
C4-C7-O8: 111.7
C7-O8-C9: 115.4
O8-C9-C10: 105.0
O8-C9-C22: 114.8
C10-C9-C22: 111.2
C9-C10-O11: 120.6

C[C@H]1C[C@@H](CO)CO[C@H](C(=O)c2cncc3cnccc23)C1

bond: length (Å)
C1-C2: 1.525
C2-C3: 1.532
C3-C4: 1.529
C4-C5: 1.519
C5-O6: 1.424
C4-C7: 1.522
C7-O8: 1.420
O8-C9: 1.414
C9-C10: 1.534
C10=O11: 1.213
C10-C12: 1.492
C12:C13: 1.377
C13:N14: 1.357
N14:C15: 1.312
C15:C16: 1.413
C16:C17: 1.416
C17:N18: 1.311
N18:C19: 1.361
C19:C20: 1.372
C20:C21: 1.415
C9-C22: 1.523
C22-C2: 1.529
C21:C12: 1.427
C21:C16: 1.411
C1-H23: 1.090
C1-H24: 1.092
C1-H25: 1.090
C2-H26: 1.093
C3-H27: 1.093
C3-H28: 1.094
C4-H29: 1.095
C5-H30: 1.094
C5-H31: 1.095
O6-H32: 0.958
C7-H33: 1.095
C7-H34: 1.090
C9-H35: 1.099
C13-H36: 1.081
C15-H37: 1.085
C17-H38: 1.085
C19-H39: 1.081
C20-H40: 1.077
C22-H41: 1.090
C22-H42: 1.093

angle: value (degrees)
C1-C2-C3: 110.8
C1-C2-C22: 108.9
C3-C2-C22: 114.0
C2-C3-C4: 113.6
C3-C4-C5: 111.4
C3-C4-C7: 113.9
C5-C4-C7: 109.1
C4-C5-O6: 108.4
C4-C7-O8: 114.0
C7-O8-C9: 113.8
O8-C9-C10: 107.4
O8-C9-C22: 113.5
C10-C9-C22: 111.2
C9-C10-O11: 120.7

C[C@H]1C[C@@H](CO)CO[C@@H](C(=O)c2cncc3cnccc23)C1

bond: length (Å)
C1-C2: 1.525
C2-C3: 1.532
C3-C4: 1.525
C4-C5: 1.523
C5-O6: 1.419
C4-C7: 1.519
C7-O8: 1.423
O8-C9: 1.412
C9-C10: 1.539
C10=O11: 1.215
C10-C12: 1.491
C12:C13: 1.380
C13:N14: 1.357
N14:C15: 1.312
C15:C16: 1.413
C16:C17: 1.415
C17:N18: 1.311
N18:C19: 1.360
C19:C20: 1.372
C20:C21: 1.416
C9-C22: 1.525
C22-C2: 1.531
C21:C12: 1.428
C21:C16: 1.411
C1-H23: 1.090
C1-H24: 1.092
C1-H25: 1.090
C2-H26: 1.094
C3-H27: 1.097
C3-H28: 1.094
C4-H29: 1.096
C5-H30: 1.094
C5-H31: 1.091
O6-H32: 0.959
C7-H33: 1.096
C7-H34: 1.088
C9-H35: 1.094
C13-H36: 1.080
C15-H37: 1.085
C17-H38: 1.085
C19-H39: 1.081
C20-H40: 1.077
C22-H41: 1.091
C22-H42: 1.092

angle: value (degrees)
C1-C2-C3: 109.1
C1-C2-C22: 109.6
C3-C2-C22: 111.5
C2-C3-C4: 116.8
C3-C4-C5: 109.5
C3-C4-C7: 113.7
C5-C4-C7: 110.2
C4-C5-O6: 113.4
C4-C7-O8: 110.5
C7-O8-C9: 115.0
O8-C9-C10: 111.0
O8-C9-C22: 114.7
C10-C9-C22: 110.8
C9-C10-O11: 120.1

C[C@H]([C@H]1CC[C@H]2CCC[C@]23CCCCC[C@H]13)n1cnnc1CO

bond: length (Å)
C1-C2: 1.525
C2-C3: 1.541
C3-C4: 1.530
C4-C5: 1.520
C5-C6: 1.525
C6-C7: 1.533
C7-C8: 1.547
C8-C9: 1.544
C9-C10: 1.542
C10-C11: 1.545
C11-C12: 1.532
C12-C13: 1.526
C13-C14: 1.523
C14-C15: 1.529
C15-C16: 1.547
C2-N17: 1.466
N17:C18: 1.365
C18:N19: 1.304
N19:N20: 1.378
N20:C21: 1.309
C21-C22: 1.497
C22-O23: 1.405
C16-C3: 1.551
C21:N17: 1.364
C10-C6: 1.544
C16-C10: 1.549
C1-H24: 1.088
C1-H25: 1.090
C1-H26: 1.087
C2-H27: 1.089
C3-H28: 1.094
C4-H29: 1.094
C4-H30: 1.090
C5-H31: 1.092
C5-H32: 1.095
C6-H33: 1.094
C7-H34: 1.089
C7-H35: 1.090
C8-H36: 1.089
C8-H37: 1.089
C9-H38: 1.086
C9-H39: 1.091
C11-H40: 1.091
C11-H41: 1.094
C12-H42: 1.094
C12-H43: 1.091
C13-H44: 1.094
C13-H45: 1.092
C14-H46: 1.092
C14-H47: 1.095
C15-H48: 1.093
C15-H49: 1.092
C16-H50: 1.094
C18-H51: 1.076
C22-H52: 1.094
C22-H53: 1.093
O23-H54: 0.967

angle: value (degrees)
C1-C2-C3: 112.4
C1-C2-N17: 109.5
C3-C2-N17: 111.6
C2-C3-C4: 111.6
C2-C3-C16: 116.7
C4-C3-C16: 110.2
C3-C4-C5: 111.7
C4-C5-C6: 111.3
C5-C6-C7: 110.8
C5-C6-C10: 112.3
C7-C6-C10: 103.8
C6-C7-C8: 105.3
C7-C8-C9: 106.2
C8-C9-C10: 105.6

CC(=O)CNC(=O)c1cccc(C#N)c1

bond: length (Å)
C1-C2: 1.501
C2=O3: 1.212
C2-C4: 1.513
C4-N5: 1.434
N5-C6: 1.352
C6=O7: 1.221
C6-C8: 1.499
C8:C9: 1.394
C9:C10: 1.388
C10:C11: 1.388
C11:C12: 1.395
C12-C13: 1.435
C13#N14: 1.158
C12:C15: 1.396
C15:C8: 1.391
C1-H16: 1.090
C1-H17: 1.085
C1-H18: 1.090
C4-H19: 1.093
C4-H20: 1.094
N5-H21: 1.007
C9-H22: 1.080
C10-H23: 1.080
C11-H24: 1.080
C15-H25: 1.081

angle: value (degrees)
C1-C2-O3: 122.9
C1-C2-C4: 116.3
O3-C2-C4: 120.8
C2-C4-N5: 109.5
C4-N5-C6: 120.4
N5-C6-O7: 122.0
N5-C6-C8: 116.6
O7-C6-C8: 121.4
C6-C8-C9: 117.2
C6-C8-C15: 123.1
C9-C8-C15: 119.7
C8-C9-C10: 120.5
C9-C10-C11: 120.2
C10-C11-C12: 119.4